## Conformers, calculated (isolated molecules, atoms numbered as in the SMILES, hydrogens last, machine-learned potential, ±0.4 kJ/mol)

### O=S(=O)(CCc1ccccc1)NCC(F)(F)F

| conformer | shape | energy above the lowest (kJ/mol) |
| --- | --- | --- |
| 1 | O1-S2-C4-C5 168°; S2-C4-C5-C6 63°; C4-C5-C6-C7 -103°; O1-S2-N12-C13 18°; S2-N12-C13-C14 105° | 0.00 |
| 2 | O1-S2-C4-C5 -51°; S2-C4-C5-C6 -179°; C4-C5-C6-C7 -93°; O1-S2-N12-C13 -150°; S2-N12-C13-C14 -116° | 4.38 |
| 3 | O1-S2-C4-C5 66°; S2-C4-C5-C6 -179°; C4-C5-C6-C7 91°; O1-S2-N12-C13 15°; S2-N12-C13-C14 116° | 7.42 |
| 4 | O1-S2-C4-C5 -178°; S2-C4-C5-C6 180°; C4-C5-C6-C7 -90°; O1-S2-N12-C13 -134°; S2-N12-C13-C14 -146° | 8.23 |
| 5 | O1-S2-C4-C5 -25°; S2-C4-C5-C6 -64°; C4-C5-C6-C7 -58°; O1-S2-N12-C13 8°; S2-N12-C13-C14 180° | 9.49 |

### O=S(=O)(CCc1ccccc1)NCO

| conformer | shape | energy above the lowest (kJ/mol) |
| --- | --- | --- |
| 1 | O1-S2-C4-C5 170°; S2-C4-C5-C6 67°; C4-C5-C6-C7 -102°; O1-S2-N12-C13 43°; S2-N12-C13-O14 73° | 0.00 |
| 2 | O1-S2-C4-C5 67°; S2-C4-C5-C6 -178°; C4-C5-C6-C7 83°; O1-S2-N12-C13 -145°; S2-N12-C13-O14 71°; hydrogen bond O14-H···O3 2.20 Å | 3.31 |
| 3 | O1-S2-C4-C5 -41°; S2-C4-C5-C6 -62°; C4-C5-C6-C7 -69°; O1-S2-N12-C13 -163°; S2-N12-C13-O14 85° | 5.59 |
| 4 | O1-S2-C4-C5 -51°; S2-C4-C5-C6 -178°; C4-C5-C6-C7 -91°; O1-S2-N12-C13 -177°; S2-N12-C13-O14 -79° | 13.38 |
| 5 | O1-S2-C4-C5 -67°; S2-C4-C5-C6 180°; C4-C5-C6-C7 -87°; O1-S2-N12-C13 172°; S2-N12-C13-O14 78° | 16.15 |